Calculated positions (Å), displacements from the relaxed shape (Å), forces (meV/Å, ±9) and work on the way back, half of force times distance (meV), a distorted molecule. Atoms in the order of the SMILES, hydrogens last

## OB(O)/C=C/S

{"atoms": ["O", "B", "O", "C", "C", "S", "H", "H", "H", "H", "H"],
 "positions": [[-0.86, -1.672, 1.537], [-0.308, -1.008, 0.45], [0.185, -1.649, -0.645], [-0.224, 0.521, 0.527], [0.344, 1.199, -0.52], [0.43, 3.007, -0.47], [-0.899, -2.628, 1.447], [0.127, -2.645, -0.603], [-0.613, 1.064, 1.377], [0.766, 0.711, -1.352], [1.054, 3.099, -1.71]],
 "displacements": [[0.019, -0.013, 0.016], [-0.008, 0.009, -0.011], [-0.022, 0.012, -0.008], [-0.007, -0.007, 0.016], [0.009, -0.023, -0.026], [-0.03, 0.04, 0.034], [0.014, -0.014, -0.005], [-0.003, -0.03, 0.02], [0.0, 0.003, 0.009], [0.031, -0.003, 0.009], [-0.003, 0.025, -0.017]],
 "forces": [[169.0, 126.0, -505.0], [-276.0, -618.0, 977.0], [-12.0, -2012.0, -241.0], [726.0, 736.0, -1548.0], [-1157.0, 1147.0, 2600.0], [683.0, -1224.0, -1500.0], [10.0, 179.0, 19.0], [99.0, 1916.0, -79.0], [-27.0, 63.0, -10.0], [347.0, -427.0, -862.0], [-561.0, 115.0, 1147.0]],
 "work": [[3.0], [7.0], [11.0], [18.0], [52.0], [60.0], [1.0], [30.0], [0.0], [-2.0], [7.0]]}

Sum of the work: 187 meV. Energy above the relaxed shape: 193 meV